**Effects of one substituent, calculated (isolated molecules, 298.15 K, ±0.5 kcal/mol)**

Bond dissociation enthalpy

| substituent | molecule | product | bond dissociation enthalpy (kcal/mol) |
| --- | --- | --- | --- |
| isopropyl | CON1CCC(C(C)C)CC1 | CON1C[CH]C(C(C)C)CC1 + [H] | 96.6 |
| bromo | CON1CCC(Br)CC1 | CON1C[CH]C(Br)CC1 + [H] | 97.5 |
| tert-butyl | CON1CCC(C(C)(C)C)CC1 | CON1C[CH]C(C(C)(C)C)CC1 + [H] | 98.3 |
| phenyl | CON1CCC(c2ccccc2)CC1 | CON1C[CH]C(c2ccccc2)CC1 + [H] | 98.9 |
| benzyl | CON1CCC(Cc2ccccc2)CC1 | CON1C[CH]C(Cc2ccccc2)CC1 + [H] | 99.2 |
| dimethylamino | CON1CCC(N(C)C)CC1 | CON1C[CH]C(N(C)C)CC1 + [H] | 100.0 |
| methylsulfonyl | CON1CCC(S(C)(=O)=O)CC1 | CON1C[CH]C(S(C)(=O)=O)CC1 + [H] | 100.3 |
| ethyl | CCC1CCN(OC)CC1 | CCC1[CH]CN(OC)CC1 + [H] | 100.3 |
| aminomethyl | CON1CCC(CN)CC1 | CON1C[CH]C(CN)CC1 + [H] | 100.5 |
| methyl | CON1CCC(C)CC1 | CON1C[CH]C(C)CC1 + [H] | 100.5 |
| cyclopropyl | CON1CCC(C2CC2)CC1 | CON1C[CH]C(C2CC2)CC1 + [H] | 100.5 |
| formyl | CON1CCC(C=O)CC1 | CON1C[CH]C(C=O)CC1 + [H] | 100.6 |
| acetamido | CON1CCC(NC(C)=O)CC1 | CON1C[CH]C(NC(C)=O)CC1 + [H] | 100.7 |
| nitro | CON1CCC([N+](=O)[O-])CC1 | CON1C[CH]C([N+](=O)[O-])CC1 + [H] | 100.7 |
| hydroxy | CON1CCC(O)CC1 | CON1C[CH]C(O)CC1 + [H] | 100.8 |
| methoxycarbonyl | COC(=O)C1CCN(OC)CC1 | COC(=O)C1[CH]CN(OC)CC1 + [H] | 100.9 |
| ethynyl | C#CC1CCN(OC)CC1 | C#CC1[CH]CN(OC)CC1 + [H] | 101.3 |
| carbamoyl | CON1CCC(C(N)=O)CC1 | CON1C[CH]C(C(N)=O)CC1 + [H] | 101.3 |
| acetoxy | CON1CCC(OC(C)=O)CC1 | CON1C[CH]C(OC(C)=O)CC1 + [H] | 101.8 |
| fluoro | CON1CCC(F)CC1 | CON1C[CH]C(F)CC1 + [H] | 102.1 |

| substituent | molecule | product | bond dissociation enthalpy (kcal/mol) |
| --- | --- | --- | --- |
| acetyl | CC(=O)C(S)NC(=O)c1ccccc1 | CC(=O)C(S)NC(=O)c1[c]cccc1 + [H] | 109.6 |
| isopropyl | CC(C)C(S)NC(=O)c1ccccc1 | CC(C)C(S)NC(=O)c1[c]cccc1 + [H] | 110.4 |
| benzyl | O=C(NC(S)Cc1ccccc1)c1ccccc1 | O=C(NC(S)Cc1ccccc1)c1[c]cccc1 + [H] | 110.8 |
| tert-butyl | CC(C)(C)C(S)NC(=O)c1ccccc1 | CC(C)(C)C(S)NC(=O)c1[c]cccc1 + [H] | 110.8 |
| cyclopropyl | O=C(NC(S)C1CC1)c1ccccc1 | O=C(NC(S)C1CC1)c1[c]cccc1 + [H] | 110.9 |
| methylthio | CSC(S)NC(=O)c1ccccc1 | CSC(S)NC(=O)c1[c]cccc1 + [H] | 110.9 |
| fluoro | O=C(NC(F)S)c1ccccc1 | O=C(NC(F)S)c1[c]cccc1 + [H] | 110.9 |
| chloro | O=C(NC(S)Cl)c1ccccc1 | O=C(NC(S)Cl)c1[c]cccc1 + [H] | 110.9 |
| methyl | CC(S)NC(=O)c1ccccc1 | CC(S)NC(=O)c1[c]cccc1 + [H] | 110.9 |
| bromo | O=C(NC(S)Br)c1ccccc1 | O=C(NC(S)Br)c1[c]cccc1 + [H] | 111.0 |
| H | O=C(NCS)c1ccccc1 | O=C(NCS)c1[c]cccc1 + [H] | 111.0 |
| dimethylamino | CN(C)C(S)NC(=O)c1ccccc1 | CN(C)C(S)NC(=O)c1[c]cccc1 + [H] | 111.0 |
| acetoxy | CC(=O)OC(S)NC(=O)c1ccccc1 | CC(=O)OC(S)NC(=O)c1[c]cccc1 + [H] | 111.1 |
| nitro | O=C(NC(S)[N+](=O)[O-])c1ccccc1 | O=C(NC(S)[N+](=O)[O-])c1[c]cccc1 + [H] | 111.3 |
| methylsulfonyl | CS(=O)(=O)C(S)NC(=O)c1ccccc1 | CS(=O)(=O)C(S)NC(=O)c1[c]cccc1 + [H] | 111.6 |
| vinyl | C=CC(S)NC(=O)c1ccccc1 | C=CC(S)NC(=O)c1[c]cccc1 + [H] | 111.7 |
| methoxycarbonyl | COC(=O)C(S)NC(=O)c1ccccc1 | COC(=O)C(S)NC(=O)c1[c]cccc1 + [H] | 111.8 |
| ethyl | CCC(S)NC(=O)c1ccccc1 | CCC(S)NC(=O)c1[c]cccc1 + [H] | 112.3 |
| aminomethyl | NCC(S)NC(=O)c1ccccc1 | NCC(S)NC(=O)c1[c]cccc1 + [H] | 113.2 |
| methoxy | COC(S)NC(=O)c1ccccc1 | COC(S)NC(=O)c1[c]cccc1 + [H] | 113.2 |

Deprotonation enthalpy

| substituent | molecule | product | deprotonation enthalpy (kcal/mol) |
| --- | --- | --- | --- |
| acetamido | CC(=O)CCCCNC(C)=O | CC(=O)[CH-]CCCNC(C)=O | 347.2 |
| carbamoyl | CC(=O)CCCCC(N)=O | CC(=O)[CH-]CCCC(N)=O | 347.9 |
| hydroxy | CC(=O)CCCCO | CC(=O)[CH-]CCCO | 353.1 |
| dimethoxyphosphoryloxy | COP(=O)(OC)OCCCCC(C)=O | COP(=O)(OC)OCCC[CH-]C(C)=O | 356.6 |
| nitro | CC(=O)CCCC[N+](=O)[O-] | CC(=O)[CH-]CCC[N+](=O)[O-] | 357.0 |
| trifluoromethyl | CC(=O)CCCCC(F)(F)F | CC(=O)[CH-]CCCC(F)(F)F | 357.3 |
| cyano | CC(=O)CCCCC#N | CC(=O)[CH-]CCCC#N | 357.5 |
| benzyl | CC(=O)CCCCCc1ccccc1 | CC(=O)[CH-]CCCCc1ccccc1 | 357.7 |
| azido | CC(=O)CCCCN=[N+]=[N-] | CC(=O)[CH-]CCCN=[N+]=[N-] | 359.8 |
| acetoxy | CC(=O)CCCCOC(C)=O | CC(=O)[CH-]CCCOC(C)=O | 360.8 |
| methylthio | CSCCCCC(C)=O | CSCCC[CH-]C(C)=O | 361.4 |
| fluoro | CC(=O)CCCCF | CC(=O)[CH-]CCCF | 362.2 |
| methoxycarbonyl | COC(=O)CCCCC(C)=O | COC(=O)CCC[CH-]C(C)=O | 362.4 |
| phenyl | CC(=O)CCCCc1ccccc1 | CC(=O)[CH-]CCCc1ccccc1 | 363.6 |
| amino | CC(=O)CCCCN | CC(=O)[CH-]CCCN | 364.3 |
| tert-butyl | CC(=O)CCCCC(C)(C)C | CC(=O)[CH-]CCCC(C)(C)C | 364.4 |
| dimethylamino | CC(=O)CCCCN(C)C | CC(=O)[CH-]CCCN(C)C | 364.6 |
| ethyl | CCCCCCC(C)=O | CCCCC[CH-]C(C)=O | 365.5 |
| methyl | CCCCCC(C)=O | CCCC[CH-]C(C)=O | 365.6 |
| cyclopropyl | CC(=O)CCCCC1CC1 | CC(=O)[CH-]CCCC1CC1 | 365.8 |